Computed enthalpies of homolysis (gas phase, 298.15 K, machine-learned potential, ±2 kJ/mol)

FC(F)Cc1ccc(C(F)(F)F)cc1

bond: radicals formed; enthalpy of homolysis (kJ/mol)
C-F: [F] + F[CH]Cc1ccc(C(F)(F)F)cc1; 508
C-C: F[CH]F + [CH2]c1ccc(C(F)(F)F)cc1; 348
C-C: [CH2]C(F)F + FC(F)(F)c1cc[c]cc1; 440
C-C: FC(F)Cc1cc[c]cc1 + F[C](F)F; 462
C-F: F[C](F)c1ccc(CC(F)F)cc1 + [F]; 498
C-H: F[C](F)Cc1ccc(C(F)(F)F)cc1 + [H]; 425
C-H: FC(F)[CH]c1ccc(C(F)(F)F)cc1 + [H]; 384
C-H: FC(F)Cc1[c]cc(C(F)(F)F)cc1 + [H]; 477
C-H: FC(F)Cc1c[c]c(C(F)(F)F)cc1 + [H]; 478

FC(S)Cc1ccncc1

C-F: [F] + S[CH]Cc1ccncc1; 450
C-S: F[CH]Cc1ccncc1 + [SH]; 318
C-C: F[CH]S + [CH2]c1ccncc1; 324
C-C: [CH2]C(F)S + [c]1ccncc1; 429
C-H: F[C](S)Cc1ccncc1 + [H]; 403
S-H: FC([S])Cc1ccncc1 + [H]; 369
C-H: FC(S)[CH]c1ccncc1 + [H]; 381
C-H: FC(S)Cc1[c]cncc1 + [H]; 474
C-H: FC(S)Cc1c[c]ncc1 + [H]; 449